**Electron affinities of radicals (computed, isolated molecules, 298.15 K, ±0.4 kcal/mol)**

radical,anion,electron affinity (kcal/mol)
CCCC([O])O,CCCC([O-])O,55.7